Deprotonation enthalpies, computed (gas phase, 298.15 K, machine-learned potential, ±0.5 kcal/mol)

CC(=O)c1cccc(C(N)=O)n1:

ion formed: atom, deprotonation enthalpy (kcal/mol)
[CH2-]C(=O)c1cccc(C(N)=O)n1: C, 355.3
CC(=O)c1cccc(C([NH-])=O)n1: N, 355.4

CC(C)(C)CC(=O)F:

CC(C)(C)[CH-]C(=O)F: C, 360.7